## Calculated conformers of CS[C@H]1CCC[C@H]([N+](=O)[O-])[C@H]1[C@H](O)n1cncn1 (gas phase, atoms numbered as in the SMILES, hydrogens last, from a machine-learned potential, ±0.1 kcal/mol)

conformer: shape | relative energy (kcal/mol)
1: C1-S2-C3-C4 84°; C6-C7-N8-O9 104°; C7-C11-C12-O13 -60°; C11-C12-O13-H32 -53°; C11-C12-N14-C15 -119°; S2 on C3 axial; N8 on C7 equatorial; C12 on C11 equatorial | 0.00
2: C1-S2-C3-C4 173°; C6-C7-N8-O9 -143°; C7-C11-C12-O13 -20°; C11-C12-O13-H32 -80°; C11-C12-N14-C15 -119°; S2 on C3 equatorial; N8 on C7 axial; C12 on C11 axial | 3.64
3: C1-S2-C3-C4 77°; C6-C7-N8-O9 -93°; C7-C11-C12-O13 -57°; C11-C12-O13-H32 -56°; C11-C12-N14-C15 -118° | 4.40
4: C1-S2-C3-C4 79°; C6-C7-N8-O9 81°; C7-C11-C12-O13 177°; C11-C12-O13-H32 154°; C11-C12-N14-C15 111°; S2 on C3 axial; N8 on C7 equatorial; C12 on C11 equatorial | 5.14
5: C1-S2-C3-C4 64°; C6-C7-N8-O9 -120°; C7-C11-C12-O13 72°; C11-C12-O13-H32 87°; C11-C12-N14-C15 131°; S2 on C3 equatorial; N8 on C7 axial; C12 on C11 axial | 5.48